Conformers (calculated, isolated molecules, atoms numbered as in the SMILES, hydrogens last, from a machine-learned potential, ±0.1 kcal/mol)

**COC(=O)CO/C=C\C1CC1**

{"conformer": "1", "shape": "C1-O2-C3-O4 0°; O2-C3-C5-O6 176°; C3-C5-O6-C7 74°; C5-O6-C7-C8 -175°; C7-C8-C9-C10 -146°", "delta_e_kcal_per_mol": 0.00}
{"conformer": "2", "shape": "C1-O2-C3-O4 -1°; O2-C3-C5-O6 178°; C3-C5-O6-C7 -77°; C5-O6-C7-C8 156°; C7-C8-C9-C10 142°", "delta_e_kcal_per_mol": 0.15}
{"conformer": "3", "shape": "C1-O2-C3-O4 0°; O2-C3-C5-O6 -177°; C3-C5-O6-C7 -78°; C5-O6-C7-C8 160°; C7-C8-C9-C10 -48°", "delta_e_kcal_per_mol": 1.02}
{"conformer": "4", "shape": "C1-O2-C3-O4 1°; O2-C3-C5-O6 -180°; C3-C5-O6-C7 81°; C5-O6-C7-C8 -155°; C7-C8-C9-C10 -31°", "delta_e_kcal_per_mol": 1.05}
{"conformer": "5", "shape": "C1-O2-C3-O4 -1°; O2-C3-C5-O6 -14°; C3-C5-O6-C7 -76°; C5-O6-C7-C8 157°; C7-C8-C9-C10 -36°", "delta_e_kcal_per_mol": 1.29}

**COC(=O)CO/C=C/[C@H]1CO1**

{"conformer": "1", "shape": "C1-O2-C3-O4 -2°; O2-C3-C5-O6 -31°; C3-C5-O6-C7 -69°; C5-O6-C7-C8 -1°; C7-C8-C9-C10 -74°", "delta_e_kcal_per_mol": 0.00}
{"conformer": "2", "shape": "C1-O2-C3-O4 2°; O2-C3-C5-O6 31°; C3-C5-O6-C7 69°; C5-O6-C7-C8 1°; C7-C8-C9-C10 -72°", "delta_e_kcal_per_mol": 0.02}
{"conformer": "3", "shape": "C1-O2-C3-O4 -1°; O2-C3-C5-O6 170°; C3-C5-O6-C7 -73°; C5-O6-C7-C8 -1°; C7-C8-C9-C10 -71°", "delta_e_kcal_per_mol": 0.15}
{"conformer": "4", "shape": "C1-O2-C3-O4 0°; O2-C3-C5-O6 -180°; C3-C5-O6-C7 -180°; C5-O6-C7-C8 0°; C7-C8-C9-C10 -73°", "delta_e_kcal_per_mol": 0.90}
{"conformer": "5", "shape": "C1-O2-C3-O4 -1°; O2-C3-C5-O6 173°; C3-C5-O6-C7 72°; C5-O6-C7-C8 -176°; C7-C8-C9-C10 -68°", "delta_e_kcal_per_mol": 0.92}

**COC(=O)CO/C=C\[C@H]1CO1**

{"conformer": "1", "shape": "C1-O2-C3-O4 -2°; O2-C3-C5-O6 -13°; C3-C5-O6-C7 -74°; C5-O6-C7-C8 133°; C7-C8-C9-C10 157°", "delta_e_kcal_per_mol": 0.00}
{"conformer": "2", "shape": "C1-O2-C3-O4 -1°; O2-C3-C5-O6 -10°; C3-C5-O6-C7 -77°; C5-O6-C7-C8 139°; C7-C8-C9-C10 150°", "delta_e_kcal_per_mol": 0.05}
{"conformer": "3", "shape": "C1-O2-C3-O4 -1°; O2-C3-C5-O6 -2°; C3-C5-O6-C7 175°; C5-O6-C7-C8 161°; C7-C8-C9-C10 148°", "delta_e_kcal_per_mol": 1.49}
{"conformer": "4", "shape": "C1-O2-C3-O4 1°; O2-C3-C5-O6 4°; C3-C5-O6-C7 78°; C5-O6-C7-C8 -161°; C7-C8-C9-C10 49°", "delta_e_kcal_per_mol": 1.53}
{"conformer": "5", "shape": "C1-O2-C3-O4 0°; O2-C3-C5-O6 -172°; C3-C5-O6-C7 -74°; C5-O6-C7-C8 -177°; C7-C8-C9-C10 84°", "delta_e_kcal_per_mol": 1.88}

**COC(=O)CO/C=C/CO**

{"conformer": "1", "shape": "C1-O2-C3-O4 -2°; O2-C3-C5-O6 -26°; C3-C5-O6-C7 -70°; C5-O6-C7-C8 0°; C7-C8-C9-O10 -113°", "delta_e_kcal_per_mol": 0.00}
{"conformer": "2", "shape": "C1-O2-C3-O4 0°; O2-C3-C5-O6 -180°; C3-C5-O6-C7 -180°; C5-O6-C7-C8 1°; C7-C8-C9-O10 117°", "delta_e_kcal_per_mol": 0.65}
{"conformer": "3", "shape": "C1-O2-C3-O4 3°; O2-C3-C5-O6 33°; C3-C5-O6-C7 67°; C5-O6-C7-C8 3°; C7-C8-C9-O10 110°", "delta_e_kcal_per_mol": 1.16}
{"conformer": "4", "shape": "C1-O2-C3-O4 -2°; O2-C3-C5-O6 170°; C3-C5-O6-C7 -74°; C5-O6-C7-C8 0°; C7-C8-C9-O10 117°", "delta_e_kcal_per_mol": 1.29}
{"conformer": "5", "shape": "C1-O2-C3-O4 -2°; O2-C3-C5-O6 167°; C3-C5-O6-C7 -73°; C5-O6-C7-C8 -1°; C7-C8-C9-O10 -11°", "delta_e_kcal_per_mol": 1.55}

**COC(=O)CO/C=C\CO**

{"conformer": "1", "shape": "C1-O2-C3-O4 0°; O2-C3-C5-O6 180°; C3-C5-O6-C7 -78°; C5-O6-C7-C8 134°; C7-C8-C9-O10 -98°; hydrogen bond O10-H···O4 2.05 Å", "delta_e_kcal_per_mol": 0.00}
{"conformer": "2", "shape": "C1-O2-C3-O4 1°; O2-C3-C5-O6 10°; C3-C5-O6-C7 80°; C5-O6-C7-C8 -149°; C7-C8-C9-O10 74°", "delta_e_kcal_per_mol": 1.43}
{"conformer": "3", "shape": "C1-O2-C3-O4 -1°; O2-C3-C5-O6 176°; C3-C5-O6-C7 -83°; C5-O6-C7-C8 133°; C7-C8-C9-O10 -6°; hydrogen bond O10-H···O4 1.99 Å", "delta_e_kcal_per_mol": 2.35}
{"conformer": "4", "shape": "C1-O2-C3-O4 1°; O2-C3-C5-O6 -178°; C3-C5-O6-C7 79°; C5-O6-C7-C8 -144°; C7-C8-C9-O10 -63°", "delta_e_kcal_per_mol": 2.78}

**COC(=O)CO/C=C/OC(F)(F)F**

{"conformer": "1", "shape": "C1-O2-C3-O4 -3°; O2-C3-C5-O6 -28°; C3-C5-O6-C7 -68°; C5-O6-C7-C8 -2°; C7-C8-O9-C10 -120°", "delta_e_kcal_per_mol": 0.00}
{"conformer": "2", "shape": "C1-O2-C3-O4 -2°; O2-C3-C5-O6 159°; C3-C5-O6-C7 -71°; C5-O6-C7-C8 -3°; C7-C8-O9-C10 -120°", "delta_e_kcal_per_mol": 0.39}
{"conformer": "3", "shape": "C1-O2-C3-O4 0°; O2-C3-C5-O6 9°; C3-C5-O6-C7 -180°; C5-O6-C7-C8 2°; C7-C8-O9-C10 124°", "delta_e_kcal_per_mol": 1.15}
{"conformer": "4", "shape": "C1-O2-C3-O4 0°; O2-C3-C5-O6 175°; C3-C5-O6-C7 71°; C5-O6-C7-C8 149°; C7-C8-O9-C10 -128°", "delta_e_kcal_per_mol": 1.31}
{"conformer": "5", "shape": "C1-O2-C3-O4 0°; O2-C3-C5-O6 -179°; C3-C5-O6-C7 -179°; C5-O6-C7-C8 0°; C7-C8-O9-C10 180°", "delta_e_kcal_per_mol": 1.63}